**Electron affinities of radicals, calculated (gas phase, 298.15 K, from a machine-learned potential, ±0.4 kcal/mol)**

| radical | anion | electron affinity (kcal/mol) |
| --- | --- | --- |
| N#C[CH]C=NN | N#C[CH-]C=NN | 46.8 |
| N#CCC=N[NH] | N#CCC=N[NH-] | 44.4 |
| [NH]N=CB(O)O | [NH-]N=CB(O)O | 48.7 |